# Proton affinities, calculated (isolated molecules, 298.15 K, ±2 kJ/mol)

## C=CCC(=O)Nc1cccc(NC(C)=O)c1

ion formed: atom, proton affinity (kJ/mol)
C=CCC(=[OH+])Nc1cccc(NC(C)=O)c1: O, 920
C=CCC(=O)Nc1cccc(NC(C)=[OH+])c1: O, 918

## CC(=O)NCC(C)ON=O

CC(=[OH+])NCC(C)ON=O: O, 885

## CN=C(C)S(C)=O

C[NH+]=C(C)S(C)=O: N, 944
CN=C(C)S(C)=[OH+]: O, 921

## NCc1cc(S)on1

[NH3+]Cc1cc(S)on1: N, 911
NCc1cc(S)o[nH+]1: N, 904
NCc1cc([SH2+])on1: S, 740

## C#CC(N)C(=O)NCC=C

C#CC([NH3+])C(=O)NCC=C: N, 927
C#CC(N)C(=[OH+])NCC=C: O, 926

## COCC(=O)NCBr

COCC(=[OH+])NCBr: O, 867

## COC(=O)NC(=O)O

COC(=[OH+])NC(=O)O: O, 845
COC(=O)NC(O)=[OH+]: O, 841

## CN1CCCC1C(=O)Oc1cnn[nH]1

C[NH+]1CCCC1C(=O)Oc1cnn[nH]1: N, 936
CN1CCCC1C(=O)Oc1c[nH+]n[nH]1: N, 923
CN1CCCC1C(=O)Oc1cn[nH+][nH]1: N, 889

## C#Cc1nccc(Cc2ccccc2)n1

C#Cc1nccc(Cc2ccccc2)[nH+]1: N, 937
C#Cc1nc(Cc2ccccc2)cc[nH+]1: N, 925

## CC(=O)C1CN(C)CCO1

CC(=O)C1C[NH+](C)CCO1: N, 937
CC(=O)C1CN(C)CC[OH+]1: O, 836